Calculated enthalpies of isomers (isolated molecules, 298.15 K):

C8H11Br (±0.8 kJ/mol):

| isomer | relative enthalpy (kJ/mol) |
| --- | --- |
| C#C[C@H]1CCC[C@H](Br)C1 | 0 |
| C#C[C@H]1CCC[C@@H](Br)C1 | 1 |

C10H14N2O4 (±1.1 kJ/mol):

| isomer | relative enthalpy (kJ/mol) |
| --- | --- |
| COC(=O)[C@H]1[C@H]2C[C@H](O)C[C@@H](NO)[C@]12C#N | 0 |
| COC(=O)[C@H]1[C@H]2C[C@@H](O)C[C@@H](NO)[C@]12C#N | 5 |
| COC(=O)[C@H]1[C@H]2C[C@@H](O)C[C@H](NO)[C@]12C#N | 11 |
| COC(=O)[C@H]1[C@H]2C[C@H](O)C[C@H](NO)[C@]12C#N | 15 |

C15H19N3O2 (±1.3 kJ/mol):

| isomer | relative enthalpy (kJ/mol) |
| --- | --- |
| CC(=O)Nc1cccc(/C=N/[C@H]2NCCC[C@@H]2C=O)c1 | 0 |
| CC(=O)Nc1cccc(/C=N/[C@H]2NCCC[C@H]2C=O)c1 | 5 |
| CC(=O)Nc1cccc(/C=N\[C@H]2NCCC[C@H]2C=O)c1 | 24 |

C14H27ClFNSSi (±1.2 kJ/mol):

| isomer | relative enthalpy (kJ/mol) |
| --- | --- |
| C[C@H]([C@H]1[C@H](F)[C@]1(S)[Si](C)(C)C)[C@@]1(Cl)CCCCCN1 | 0 |
| C[C@H]([C@H]1[C@@H](F)[C@]1(S)[Si](C)(C)C)[C@]1(Cl)CCCCCN1 | 7 |
| C[C@H]([C@H]1[C@H](F)[C@@]1(S)[Si](C)(C)C)[C@@]1(Cl)CCCCCN1 | 11 |
| C[C@H]([C@H]1[C@H](F)[C@@]1(S)[Si](C)(C)C)[C@]1(Cl)CCCCCN1 | 11 |

C15H24N3O3P (±4 kJ/mol):

| isomer | relative enthalpy (kJ/mol) |
| --- | --- |
| CC(=O)[C@H]1CCCC[C@@H]([P@](C)C/N=C/n2cncc2CO)O1 | 0 |
| CO[C@]1(NN)[C@H]2CC[C@H]2[C@@]1(O)Oc1cc(P(C)C)ccc1N | 153 |

C16H27ClN2OS (±1.3 kJ/mol):

| isomer | relative enthalpy (kJ/mol) |
| --- | --- |
| O=C([C@H]1CCNCC[C@@H](Cl)C1)[C@H]1CCC[C@H]2CNCS[C@@H]21 | 0 |
| O=C([C@H]1CCNCC[C@@H](Cl)C1)[C@H]1CCC[C@H]2CNCS[C@H]21 | 3 |
| O=C([C@H]1CCNCC[C@H](Cl)C1)[C@@H]1CCC[C@H]2CNCS[C@H]21 | 8 |
| O=C([C@H]1CCNCC[C@H](Cl)C1)[C@@H]1CCC[C@@H]2CNCS[C@@H]21 | 22 |